Computed geometry and vibrations of CS(=O)(=O)[C@@]12CCCC[C@]13[C@@H](NN)CCO[C@H]3NCC2, C13H25N3O3S (gas phase, Å, at the energy minimum)

45
CS(=O)(=O)[C@@]12CCCC[C@]13[C@@H](NN)CCO[C@H]3NCC2 C13H25N3O3S
H -1.818 -4.004 -0.216
H 1.645 -2.799 2.907
H -1.448 -1.298 1.009
S 0.920 2.348 -0.845
N 0.678 1.372 2.280
H -0.478 -0.256 2.337
H 0.535 4.468 -1.584
O 1.828 2.751 0.200
H -0.408 -3.449 1.484
H -0.354 -2.699 -1.236
C 0.348 -0.269 0.350
H -0.524 4.136 -0.190
H 1.045 -2.992 0.605
H 1.469 1.781 1.802
C -1.263 1.620 0.662
C 0.490 0.014 1.890
H 2.296 0.310 -0.351
H -1.977 0.837 0.929
C 1.634 -0.553 -0.422
H -1.766 -0.054 -1.432
O 1.457 -0.839 2.445
H 2.190 -1.373 0.027
H -0.509 -1.043 -3.031
H -1.235 2.065 2.775
C 0.254 -2.611 1.256
C 0.073 -0.248 -2.568
H -0.248 3.166 1.831
C -0.295 0.984 -0.336
H -1.856 2.417 0.213
N -1.085 -2.182 -0.764
C 1.331 -0.882 -1.903
H 0.415 0.404 -3.364
C -0.140 3.748 -1.127
H -1.263 1.426 -2.226
H -2.776 -3.121 -1.200
H -0.938 3.498 -1.819
O 1.498 2.032 -2.121
H 1.264 -1.967 -1.998
N -2.155 -3.066 -0.405
C -0.535 2.122 1.939
H 0.087 -2.074 3.340
H 2.202 -0.594 -2.489
C -0.900 0.558 -1.673
C 0.864 -2.121 2.567
C -0.550 -1.565 0.450

Frequencies (harmonic, cm-1): 68, 88, 91, 120, 151, 170, 204, 216, 216, 227, 238, 247, 270, 278, 291, 309, 337, 338, 344, 365, 374, 382, 399, 433, 458, 467, 486, 489, 540, 557, 596, 626, 632, 659, 708, 722, 759, 785, 800, 813, 830, 834, 874, 887, 916, 932, 948, 960, 963, 974, 978, 994, 1029, 1035, 1053, 1058, 1094, 1104, 1113, 1122, 1139, 1143, 1156, 1162, 1166, 1192, 1202, 1209, 1230, 1253, 1261, 1279, 1287, 1296, 1300, 1302, 1314, 1330, 1336, 1342, 1345, 1352, 1353, 1362, 1373, 1382, 1386, 1393, 1407, 1430, 1462, 1463, 1466, 1483, 1485, 1490, 1500, 1507, 1512, 1516, 1525, 1544, 1550, 1675, 2944, 2990, 3030, 3033, 3034, 3046, 3048, 3064, 3069, 3075, 3076, 3083, 3091, 3092, 3109, 3109, 3110, 3120, 3140, 3168, 3192, 3459, 3498, 3552, 3573
Zero-point energy: 1043.9 kJ/mol
Entropy at 298.15 K (vibrations below 60 cm^-1 counted as 60): 554.7 J/(mol K)
Rotational constants (GHz): 0.497, 0.319, 0.258